Enthalpies of homolysis, calculated (gas phase, 298.15 K, from a machine-learned potential, ±1.8 kJ/mol)

Nc1cocc1O

bond  radicals formed     enthalpy of homolysis (kJ/mol)
C-N   [NH2] + Oc1[c]coc1  453.4
C-O   Nc1[c]coc1 + [OH]   477.7
N-H   [NH]c1cocc1O + [H]  352.6
C-H   Nc1[c]occ1O + [H]   498.0
C-H   Nc1co[c]c1O + [H]   507.0
O-H   Nc1cocc1[O] + [H]   327.6

Nc1cocc1S

bond  radicals formed     enthalpy of homolysis (kJ/mol)
C-N   [NH2] + Sc1[c]coc1  459.7
C-S   Nc1[c]coc1 + [SH]   402.7
N-H   [NH]c1cocc1S + [H]  366.4
C-H   Nc1[c]occ1S + [H]   504.0
C-H   Nc1co[c]c1S + [H]   502.9
S-H   Nc1cocc1[S] + [H]   319.6

Nc1cocc1[N+](=O)[O-]

bond  radicals formed                enthalpy of homolysis (kJ/mol)
C-N   [NH2] + O=[N+]([O-])c1[c]coc1  468.4
N-H   [NH]c1cocc1[N+](=O)[O-] + [H]  379.2
C-H   Nc1[c]occ1[N+](=O)[O-] + [H]   497.1
C-H   Nc1co[c]c1[N+](=O)[O-] + [H]   509.2
C-N   Nc1[c]coc1 + O=[N+][O-]        334.6